A distorted molecule, computed positions (Å) and forces (eV/Å, ±0.009). Atoms in the order of the SMILES, hydrogens last

**COC(=O)/C=C\OP(=O)(O)O**

Energy above the relaxed shape: 2.597 eV

18
positions, forces
C -1.212 -2.716 1.662 1.431 -0.696 1.172
O -1.161 -1.319 1.848 -0.847 0.848 0.598
C -0.710 -0.589 0.844 2.209 -6.770 -3.002
O -0.220 -1.181 -0.157 -0.962 0.929 1.200
C -0.708 0.732 1.021 0.188 7.417 1.287
C 0.153 1.676 0.497 -0.427 -3.561 -0.167
O 1.224 1.336 -0.265 -0.677 0.330 -1.387
P 1.062 1.623 -1.936 7.001 -22.229 5.587
O 0.610 2.804 -2.160 -6.433 17.219 -4.334
O 0.202 0.244 -2.373 1.573 3.067 0.645
O 2.616 1.170 -2.255 -2.149 1.653 -0.462
H -1.648 -3.121 2.580 -0.296 0.163 -0.485
H -1.690 -2.992 0.758 -0.773 -0.151 -0.661
H -0.193 -3.118 1.616 -0.114 0.168 -0.113
H -1.393 1.138 1.774 0.166 -0.183 -0.380
H 0.071 2.691 0.693 -0.345 1.703 0.554
H 0.100 -0.377 -1.599 0.153 0.459 -0.093
H 3.043 1.988 -2.555 0.305 -0.365 0.039